## Acidities of CS(=O)N1CC1O, computed (gas phase, 298.15 K, ±1.8 kJ/mol)

ion formed	atom	deprotonation enthalpy (kJ/mol)
[CH2-]S(=O)N1CC1O	C	1536